Reaction enthalpies from bond strengths (computed, isolated molecules, 298.15 K, bond dissociation enthalpies in kJ/mol, from a machine-learned potential, ±2 kJ/mol):

CC(=O)Oc1nccs1 + C → Cc1nccs1 + CC(=O)O; broken C-O in CC(=O)Oc1nccs1 407, C-H in C 438; formed C-C in Cc1nccs1 437, O-H in CC(=O)O 457; ΔH 845 - 894 = -49 kJ/mol

ON1C=CNC=C1 + N → NN1C=CNC=C1 + O; broken N-O in ON1C=CNC=C1 120, N-H in N 449; formed N-N in NN1C=CNC=C1 125, O-H in O 496; ΔH 569 - 621 = -52 kJ/mol

NCC=NCC=O + BrBr → NCC=NCBr + O=CBr; broken C-C in NCC=NCC=O 298, Br-Br in BrBr 192; formed C-Br in NCC=NCBr 245, C-Br in O=CBr 283; ΔH 490 - 528 = -38 kJ/mol